## Conformers, calculated (gas phase, atoms numbered as in the SMILES, hydrogens last, machine-learned potential, ±0.1 kcal/mol)

### FC(F)(F)c1ccccc1CCCc1ccccc1

conformer: shape, relative energy (kcal/mol)
1: F1-C2-C5-C6 -5°; C9-C10-C11-C12 80°; C10-C11-C12-C13 -180°; C11-C12-C13-C14 62°; C12-C13-C14-C15 -105°, 0.00
2: F1-C2-C5-C6 5°; C9-C10-C11-C12 -81°; C10-C11-C12-C13 176°; C11-C12-C13-C14 60°; C12-C13-C14-C15 -114°, 0.33
3: F1-C2-C5-C6 114°; C9-C10-C11-C12 81°; C10-C11-C12-C13 178°; C11-C12-C13-C14 -179°; C12-C13-C14-C15 82°, 0.40
4: F1-C2-C5-C6 -5°; C9-C10-C11-C12 88°; C10-C11-C12-C13 -66°; C11-C12-C13-C14 -62°; C12-C13-C14-C15 133°, 0.71
5: F1-C2-C5-C6 0°; C9-C10-C11-C12 63°; C10-C11-C12-C13 65°; C11-C12-C13-C14 -179°; C12-C13-C14-C15 86°, 0.84

### FC(F)(F)c1ccccc1/N=N/c1ccccc1

1: F1-C2-C5-C6 118°; C9-C10-N11-N12 7°; N11-N12-C13-C14 180°, 0.00
2: F1-C2-C5-C6 122°; C9-C10-N11-N12 -17°; N11-N12-C13-C14 174°, 0.08

### FC(F)(F)c1ccccc1Oc1nncs1

1: F1-C2-C5-C6 -115°; C9-C10-O11-C12 -74°; C10-O11-C12-N13 2°, 0.00
2: F1-C2-C5-C6 116°; C9-C10-O11-C12 71°; C10-O11-C12-N13 -6°, 0.02
3: F1-C2-C5-C6 118°; C9-C10-O11-C12 63°; C10-O11-C12-N13 -156°, 1.77

### FC(F)(F)c1cn(C#Cc2nn[nH]n2)c(OCCl)n1

1: F1-C2-C5-C6 -2°; N7-C15-O16-C17 -170°; C15-O16-C17-Cl18 80°, 0.00
2: F1-C2-C5-C6 -121°; N7-C15-O16-C17 -170°; C15-O16-C17-Cl18 80°, 0.08
3: F1-C2-C5-C6 0°; N7-C15-O16-C17 180°; C15-O16-C17-Cl18 180°, 1.69
4: F1-C2-C5-C6 0°; N7-C15-O16-C17 -179°; C15-O16-C17-Cl18 180°, 1.80

### FC(F)(F)c1cnc(C#C[C@@H]2CCCN[C@@H]3CNC[C@@H]23)nc1

1: F1-C2-C5-C6 91°, 0.00
2: F1-C2-C5-C6 85°, 1.18
3: F1-C2-C5-C6 89°, 1.31

### FC(F)(F)c1cnc(C#C[C@@H]2CCCN[C@H]3CNC[C@@H]23)nc1

1: F1-C2-C5-C6 86°, 0.00
2: F1-C2-C5-C6 -20°, 0.61
3: F1-C2-C5-C6 -147°, 1.23
4: F1-C2-C5-C6 90°, 1.35
5: F1-C2-C5-C6 91°, 2.67